**Isomers, calculated (isolated molecules, 298.15 K)**

**C17H21N (±0.8 kcal/mol)**

isomer: ΔH relative to the lowest isomer listed (kcal/mol)
CC(C)CNc1cccc(Cc2ccccc2)c1: 2.7
N#Cc1ccc([C@@H]2CC[C@@H](C3CCC3)CC2)cc1: 20.4
CC(C)c1cccc(NCCc2ccccc2)c1: 2.8
CC(C)(C)CNc1cccc(-c2ccccc2)c1: 0.0
CN(C)CCc1cccc(Cc2ccccc2)c1: 15.0
CN(C)c1cccc(CCCc2ccccc2)c1: 12.3
Cc1ccc(C[C@H](CN)Cc2ccccc2)cc1: 2.4
NC(CCc1ccccc1)CCc1ccccc1: 2.3

**C5H5FO2 (±0.18 kcal/mol)**

O=C/C=C/[C@H](F)C=O: 0.0
O=C/C=C\[C@H](F)C=O: 2.6